## Geometry (computed, isolated molecules, Å, at the energy minimum)

39
C17H18O4
H 2.427 -0.923 -0.013
C -1.217 0.178 3.697
C 0.744 1.050 -3.587
O 1.737 -0.939 -4.550
C -2.958 -0.355 2.095
O -0.985 -0.407 -3.038
H -4.012 -0.455 1.878
C 1.150 -0.003 2.986
H 0.772 -1.887 -2.575
C -2.031 -0.631 1.126
C 1.860 0.112 -3.975
O 1.058 -1.712 -1.671
H -2.369 -0.953 0.152
C -0.641 -0.509 1.396
H -1.678 0.762 5.701
H -0.869 -1.869 -0.973
C -0.048 -1.146 -0.997
H 3.712 -0.067 -3.855
H -0.572 -0.006 -4.988
C -0.607 0.523 -4.040
O 3.059 0.598 -3.602
H -1.330 1.343 -4.097
C 1.686 -0.686 0.736
C 0.564 1.116 -2.059
H -1.374 0.542 -1.241
H 0.237 2.111 -1.769
C -2.547 0.055 3.380
C -0.235 -0.108 2.700
H -0.175 -0.148 5.553
C -0.538 0.079 -1.770
H -3.294 0.270 4.133
C 0.354 -0.785 0.409
H -0.233 1.535 5.050
C -0.802 0.605 5.076
H 3.139 -0.220 2.260
H 0.979 2.031 -3.999
C 2.085 -0.293 2.028
H 1.468 0.302 3.972
H 1.483 0.891 -1.526

Structure: Cc1cccc2c([C@H](O)[C@H]3C[C@@H](C(=O)O)CO3)cccc12

39
C17H18O4
C -3.880 0.554 0.172
H 3.532 -1.256 2.573
C -2.565 0.589 2.332
H -3.811 -0.511 0.400
C -1.420 -0.510 -1.225
H 3.896 -0.046 -2.012
C 1.452 -1.266 1.990
C 0.568 -0.103 -2.635
H -0.129 0.037 -3.449
H -0.500 -1.217 1.188
H -1.970 0.858 4.080
H 5.148 -1.268 -0.458
C -2.013 0.900 -1.104
O -3.437 0.824 -1.153
C 4.784 -0.573 0.300
O -2.259 1.417 3.347
C -2.948 1.348 1.092
O -1.985 -1.129 -2.368
C 2.833 -1.093 1.763
H -2.915 -0.876 -2.368
H 5.030 0.435 -0.037
H 2.306 0.300 -3.845
H -1.703 1.469 -1.980
C 0.078 -0.443 -1.395
H -0.777 1.248 0.664
C 2.383 -0.520 -0.542
C 1.949 0.036 -2.859
C 3.308 -0.733 0.527
H -4.918 0.870 0.240
C 0.548 -1.065 0.982
H -3.394 2.293 1.391
H -1.585 2.682 0.044
C -1.697 1.614 0.210
C 2.837 -0.160 -1.834
O -2.487 -0.610 2.428
H 1.104 -1.570 2.967
C 0.983 -0.675 -0.315
H 5.330 -0.763 1.221
H -1.680 -1.085 -0.333

Structure: Cc1cccc2c([C@H](O)[C@@H]3C[C@H](C(=O)O)CO3)cccc12

42
C13H20N6O2S
N -1.198 2.038 1.561
C 0.107 -2.199 -0.619
N -2.190 4.183 1.731
H 3.228 -0.521 -2.493
H -0.051 -1.344 -4.197
H 1.572 -2.320 -2.638
H 0.977 -2.535 2.075
C -0.279 -0.193 1.680
H -2.032 -3.005 1.942
N -0.234 -1.049 2.864
H -2.288 6.144 2.313
O 0.086 -1.311 -1.627
C 2.350 -0.484 -1.845
H -0.057 -3.052 3.397
C -0.028 -2.450 2.490
H 2.787 1.513 -1.144
H 1.105 1.035 -0.928
C -1.044 -2.970 1.475
S 1.571 1.841 -3.132
N -1.767 5.284 2.324
H -0.580 0.790 -3.024
H 1.581 -0.760 -4.532
C 0.271 0.724 -3.702
C -1.192 3.353 2.011
N -0.209 3.952 2.732
H -1.339 0.059 -0.189
H -1.967 -2.365 -0.382
C -1.129 -2.061 0.250
O 0.995 -2.998 -0.451
H 2.616 -0.965 -0.902
C -1.346 -0.603 0.673
H 0.262 1.530 2.949
H -0.043 1.101 -4.674
H -1.119 -0.965 3.355
C 1.963 0.967 -1.600
C 1.241 -1.292 -2.501
H -2.326 -0.506 1.145
C -0.388 1.231 2.126
C 0.757 -0.714 -3.819
H -0.781 -3.984 1.175
N -0.595 5.185 2.922
H 0.711 -0.285 1.209

Structure: O=C(OC1CCSCC1)[C@H]1CCN[C@H](/C=N/c2nn[nH]n2)C1